Conformers, computed (isolated molecules, atoms numbered as in the SMILES, hydrogens last, ±0.1 kcal/mol)

C[C@](/C=N\O)(c1cccs1)c1cnccc1CCO:

conformer,shape,relative energy (kcal/mol)
1,C1-C2-C3-N4 69°; C3-N4-O5-H24 180°; C1-C2-C6-C7 -105°; C1-C2-C11-C12 9°; C15-C16-C17-C18 -71°,0.00
2,C1-C2-C3-N4 67°; C3-N4-O5-H24 180°; C1-C2-C6-C7 75°; C1-C2-C11-C12 6°; C15-C16-C17-C18 -75°,0.24
3,C1-C2-C3-N4 -46°; C3-N4-O5-H24 178°; C1-C2-C6-C7 97°; C1-C2-C11-C12 -5°; C15-C16-C17-C18 -56°,2.18
4,C1-C2-C3-N4 163°; C3-N4-O5-H24 -180°; C1-C2-C6-C7 152°; C1-C2-C11-C12 110°; C15-C16-C17-C18 68°,2.38
5,C1-C2-C3-N4 53°; C3-N4-O5-H24 178°; C1-C2-C6-C7 -160°; C1-C2-C11-C12 -117°; C15-C16-C17-C18 -63°,3.08

C[C@H](Oc1nc([C@H](C)c2nnco2)ns1)O[C@H](C)/C=N\O:

conformer,shape,relative energy (kcal/mol)
1,C1-C2-O3-C4 124°; C2-O3-C4-N5 0°; N5-C6-C7-C8 177°; C6-C7-C9-N10 76°; C1-C2-O16-C17 -170°; hydrogen bond O21-H···N11 2.10 Å,0.00
2,C1-C2-O3-C4 151°; C2-O3-C4-N5 -5°; N5-C6-C7-C8 71°; C6-C7-C9-N10 124°; C1-C2-O16-C17 -162°,3.87
3,C1-C2-O3-C4 170°; C2-O3-C4-N5 -4°; N5-C6-C7-C8 89°; C6-C7-C9-N10 -99°; C1-C2-O16-C17 -121°,4.32
4,C1-C2-O3-C4 166°; C2-O3-C4-N5 -2°; N5-C6-C7-C8 -50°; C6-C7-C9-N10 -110°; C1-C2-O16-C17 -125°,5.45
5,C1-C2-O3-C4 -70°; C2-O3-C4-N5 160°; N5-C6-C7-C8 -114°; C6-C7-C9-N10 -102°; C1-C2-O16-C17 -166°,7.58